Bond dissociation enthalpies, calculated (isolated molecules, 298.15 K, from a machine-learned potential, ±2 kJ/mol)

**CC(N)(C#N)c1ccc(C(F)(F)F)cc1**

bond,radicals formed,bond dissociation enthalpy (kJ/mol)
C-F,CC(N)(C#N)c1ccc([C](F)F)cc1 + [F],498
C-H,CC(N)(C#N)c1c[c]c(C(F)(F)F)cc1 + [H],478
C-H,CC(N)(C#N)c1[c]cc(C(F)(F)F)cc1 + [H],477
C-C,CC(N)(C#N)c1cc[c]cc1 + F[C](F)F,462
N-H,CC([NH])(C#N)c1ccc(C(F)(F)F)cc1 + [H],434
C-H,[CH2]C(N)(C#N)c1ccc(C(F)(F)F)cc1 + [H],434
C-C,C[C](N)c1ccc(C(F)(F)F)cc1 + [C]#N,413
C-C,C[C](N)C#N + FC(F)(F)c1cc[c]cc1,359
C-N,C[C](C#N)c1ccc(C(F)(F)F)cc1 + [NH2],286
C-C,[CH3] + N#C[C](N)c1ccc(C(F)(F)F)cc1,278

**CC(N)(C#N)c1ccc(F)cc1**

bond,radicals formed,bond dissociation enthalpy (kJ/mol)
C-F,CC(N)(C#N)c1cc[c]cc1 + [F],530
C-H,CC(N)(C#N)c1c[c]c(F)cc1 + [H],482
C-H,CC(N)(C#N)c1[c]cc(F)cc1 + [H],475
C-H,[CH2]C(N)(C#N)c1ccc(F)cc1 + [H],433
N-H,CC([NH])(C#N)c1ccc(F)cc1 + [H],433
C-C,C[C](N)c1ccc(F)cc1 + [C]#N,422
C-C,C[C](N)C#N + Fc1cc[c]cc1,362
C-N,C[C](C#N)c1ccc(F)cc1 + [NH2],285
C-C,[CH3] + N#C[C](N)c1ccc(F)cc1,280

**CC(N)(C#N)c1ccc([N+](=O)[O-])cc1**

bond,radicals formed,bond dissociation enthalpy (kJ/mol)
C-H,CC(N)(C#N)c1c[c]c([N+](=O)[O-])cc1 + [H],483
C-H,CC(N)(C#N)c1[c]cc([N+](=O)[O-])cc1 + [H],477
N-H,CC([NH])(C#N)c1ccc([N+](=O)[O-])cc1 + [H],434
C-H,[CH2]C(N)(C#N)c1ccc([N+](=O)[O-])cc1 + [H],434
C-C,C[C](N)c1ccc([N+](=O)[O-])cc1 + [C]#N,403
C-C,C[C](N)C#N + O=[N+]([O-])c1cc[c]cc1,359
C-N,CC(N)(C#N)c1cc[c]cc1 + O=[N+][O-],307
C-N,C[C](C#N)c1ccc([N+](=O)[O-])cc1 + [NH2],285
C-C,[CH3] + N#C[C](N)c1ccc([N+](=O)[O-])cc1,275

**CC(N)(C#N)c1cccs1**

bond,radicals formed,bond dissociation enthalpy (kJ/mol)
C-H,CC(N)(C#N)c1cc[c]s1 + [H],492
C-H,CC(N)(C#N)c1[c]ccs1 + [H],487
C-H,CC(N)(C#N)c1c[c]cs1 + [H],484
N-H,CC([NH])(C#N)c1cccs1 + [H],434
C-H,[CH2]C(N)(C#N)c1cccs1 + [H],433
C-C,C[C](N)c1cccs1 + [C]#N,406
C-C,C[C](N)C#N + [c]1cccs1,379
C-N,C[C](C#N)c1cccs1 + [NH2],274
C-C,[CH3] + N#C[C](N)c1cccs1,273